Computed bond dissociation enthalpies (isolated molecules, 298.15 K, ±0.5 kcal/mol)

OCc1ccc(C2CC2)cc1

| bond | radicals formed | bond dissociation enthalpy (kcal/mol) |
| --- | --- | --- |
| C-O | [OH] + [CH2]c1ccc(C2CC2)cc1 | 80.9 |
| C-C | [CH2]O + [c]1ccc(C2CC2)cc1 | 99.5 |
| C-C | OCc1cc[c]cc1 + [CH]1CC1 | 112.7 |
| O-H | [O]Cc1ccc(C2CC2)cc1 + [H] | 105.1 |
| C-H | O[CH]c1ccc(C2CC2)cc1 + [H] | 83.2 |
| C-H | OCc1[c]cc(C2CC2)cc1 + [H] | 113.1 |
| C-H | OCc1c[c]c(C2CC2)cc1 + [H] | 112.1 |
| C-H | OCc1ccc([C]2CC2)cc1 + [H] | 97.4 |
| C-H | OCc1ccc(C2[CH]C2)cc1 + [H] | 108.2 |

N#CC=CC=Nc1cccs1

| bond | radicals formed | bond dissociation enthalpy (kcal/mol) |
| --- | --- | --- |
| C-C | [C]#N + [CH]=CC=Nc1cccs1 | 133.0 |
| C-C | [CH]=CC#N + [CH]=Nc1cccs1 | 108.8 |
| C-N | [N]=CC=CC#N + [c]1cccs1 | 98.7 |
| C-H | N#C[C]=CC=Nc1cccs1 + [H] | 107.3 |
| C-H | N#CC=[C]C=Nc1cccs1 + [H] | 101.5 |
| C-H | N#CC=C[C]=Nc1cccs1 + [H] | 94.6 |
| C-H | N#CC=CC=Nc1[c]ccs1 + [H] | 117.0 |
| C-H | N#CC=CC=Nc1c[c]cs1 + [H] | 115.9 |
| C-H | N#CC=CC=Nc1cc[c]s1 + [H] | 116.7 |

CC(=O)Nc1cc(C(N)=O)on1

| bond | radicals formed | bond dissociation enthalpy (kcal/mol) |
| --- | --- | --- |
| C-C | [CH3] + NC(=O)c1cc(N[C]=O)no1 | 89.9 |
| C-N | C[C]=O + [NH]c1cc(C(N)=O)on1 | 87.3 |
| C-N | CC([NH])=O + NC(=O)c1c[c]no1 | 115.9 |
| C-C | CC(=O)Nc1c[c]on1 + N[C]=O | 106.6 |
| C-N | CC(=O)Nc1cc([C]=O)on1 + [NH2] | 102.5 |
| C-H | [CH2]C(=O)Nc1cc(C(N)=O)on1 + [H] | 98.1 |
| N-H | CC(=O)[N]c1cc(C(N)=O)on1 + [H] | 103.2 |
| C-H | CC(=O)Nc1[c]c(C(N)=O)on1 + [H] | 123.4 |
| N-H | CC(=O)Nc1cc(C([NH])=O)on1 + [H] | 114.8 |

CN(C)COC(=O)NCC(C)(C)C

| bond | radicals formed | bond dissociation enthalpy (kcal/mol) |
| --- | --- | --- |
| C-N | [CH3] + C[N]COC(=O)NCC(C)(C)C | 81.6 |
| C-N | C[N]C + [CH2]OC(=O)NCC(C)(C)C | 83.8 |
| C-O | [CH2]N(C)C + CC(C)(C)CNC([O])=O | 85.5 |
| C-O | CN(C)C[O] + CC(C)(C)CN[C]=O | 99.5 |
| C-N | CN(C)CO[C]=O + CC(C)(C)C[NH] | 100.1 |
| C-N | CN(C)COC([NH])=O + [CH2]C(C)(C)C | 97.5 |
| C-C | [CH2]NC(=O)OCN(C)C + C[C](C)C | 82.6 |
| C-C | C[C](C)CNC(=O)OCN(C)C + [CH3] | 89.1 |
| C-H | [CH2]N(C)COC(=O)NCC(C)(C)C + [H] | 93.4 |
| C-H | CN(C)[CH]OC(=O)NCC(C)(C)C + [H] | 96.8 |
| N-H | CN(C)COC(=O)[N]CC(C)(C)C + [H] | 107.1 |
| C-H | CN(C)COC(=O)N[CH]C(C)(C)C + [H] | 96.6 |
| C-H | [CH2]C(C)(C)CNC(=O)OCN(C)C + [H] | 101.8 |

COC(O)(Cc1ccc(F)cc1)C1CO1

| bond | radicals formed | bond dissociation enthalpy (kcal/mol) |
| --- | --- | --- |
| C-O | [CH3] + [O]C(O)(Cc1ccc(F)cc1)C1CO1 | 84.7 |
| C-O | C[O] + O[C](Cc1ccc(F)cc1)C1CO1 | 87.3 |
| C-O | CO[C](Cc1ccc(F)cc1)C1CO1 + [OH] | 101.5 |
| C-C | CO[C](O)C1CO1 + [CH2]c1ccc(F)cc1 | 76.5 |
| C-C | [CH2]C(O)(OC)C1CO1 + Fc1cc[c]cc1 | 105.4 |
| C-F | COC(O)(Cc1cc[c]cc1)C1CO1 + [F] | 126.6 |
| C-C | CO[C](O)Cc1ccc(F)cc1 + [CH]1CO1 | 96.4 |
| C-H | [CH2]OC(O)(Cc1ccc(F)cc1)C1CO1 + [H] | 97.3 |
| O-H | COC([O])(Cc1ccc(F)cc1)C1CO1 + [H] | 108.2 |
| C-H | COC(O)([CH]c1ccc(F)cc1)C1CO1 + [H] | 92.5 |
| C-H | COC(O)(Cc1[c]cc(F)cc1)C1CO1 + [H] | 113.7 |
| C-H | COC(O)(Cc1c[c]c(F)cc1)C1CO1 + [H] | 115.0 |
| C-H | COC(O)(Cc1ccc(F)cc1)[C]1CO1 + [H] | 105.5 |
| C-H | COC(O)(Cc1ccc(F)cc1)C1[CH]O1 + [H] | 105.7 |

CN(C)C1CCN(N)C(=O)C1

| bond | radicals formed | bond dissociation enthalpy (kcal/mol) |
| --- | --- | --- |
| C-N | [CH3] + C[N]C1CCN(N)C(=O)C1 | 77.2 |
| C-N | C[N]C + NN1CC[CH]CC1=O | 77.9 |
| N-N | CN(C)C1CC[N]C(=O)C1 + [NH2] | 74.7 |
| C-H | [CH2]N(C)C1CCN(N)C(=O)C1 + [H] | 91.7 |
| C-H | CN(C)[C]1CCN(N)C(=O)C1 + [H] | 91.6 |
| C-H | CN(C)C1[CH]CN(N)C(=O)C1 + [H] | 99.4 |
| C-H | CN(C)C1C[CH]N(N)C(=O)C1 + [H] | 91.5 |
| N-H | CN(C)C1CCN([NH])C(=O)C1 + [H] | 82.5 |
| C-H | CN(C)C1[CH]C(=O)N(N)CC1 + [H] | 94.1 |

COC(=O)CC(=O)c1cccc(C(C)(C)C)c1

| bond | radicals formed | bond dissociation enthalpy (kcal/mol) |
| --- | --- | --- |
| C-O | [CH3] + CC(C)(C)c1cccc(C(=O)CC([O])=O)c1 | 88.9 |
| C-O | C[O] + CC(C)(C)c1cccc(C(=O)C[C]=O)c1 | 101.1 |
| C-C | CO[C]=O + [CH2]C(=O)c1cccc(C(C)(C)C)c1 | 87.4 |
| C-C | [CH2]C(=O)OC + CC(C)(C)c1cccc([C]=O)c1 | 79.4 |
| C-C | COC(=O)C[C]=O + CC(C)(C)c1c[c]ccc1 | 99.8 |
| C-C | COC(=O)CC(=O)c1c[c]ccc1 + C[C](C)C | 99.5 |
| C-C | COC(=O)CC(=O)c1cccc([C](C)C)c1 + [CH3] | 76.1 |
| C-H | [CH2]OC(=O)CC(=O)c1cccc(C(C)(C)C)c1 + [H] | 99.8 |
| C-H | COC(=O)[CH]C(=O)c1cccc(C(C)(C)C)c1 + [H] | 95.9 |
| C-H | COC(=O)CC(=O)c1[c]ccc(C(C)(C)C)c1 + [H] | 113.0 |
| C-H | COC(=O)CC(=O)c1c[c]cc(C(C)(C)C)c1 + [H] | 112.4 |
| C-H | COC(=O)CC(=O)c1cc[c]c(C(C)(C)C)c1 + [H] | 111.5 |
| C-H | [CH2]C(C)(C)c1cccc(C(=O)CC(=O)OC)c1 + [H] | 102.2 |
| C-H | COC(=O)CC(=O)c1[c]c(C(C)(C)C)ccc1 + [H] | 110.3 |

CP(C)N=CC=CC1CC1

| bond | radicals formed | bond dissociation enthalpy (kcal/mol) |
| --- | --- | --- |
| C-P | [CH3] + C[P]N=CC=CC1CC1 | 69.7 |
| N-P | C[P]C + [N]=CC=CC1CC1 | 68.4 |
| C-C | [CH]=NP(C)C + [CH]=CC1CC1 | 103.5 |
| C-C | [CH]=CC=NP(C)C + [CH]1CC1 | 113.4 |
| C-H | [CH2]P(C)N=CC=CC1CC1 + [H] | 98.8 |
| C-H | CP(C)N=[C]C=CC1CC1 + [H] | 95.5 |
| C-H | CP(C)N=C[C]=CC1CC1 + [H] | 105.8 |
| C-H | CP(C)N=CC=[C]C1CC1 + [H] | 109.3 |
| C-H | CP(C)N=CC=C[C]1CC1 + [H] | 92.5 |
| C-H | CP(C)N=CC=CC1[CH]C1 + [H] | 109.4 |